Binding of pairs of molecules (computed, isolated molecules, best geometry found, against the relaxed molecules far apart, machine-learned potential, ±0.1 kcal/mol):

pair: binding energy (kcal/mol); closest contact
chloride ([Cl-]) with hydrogen ([H][H]): 2.6; Cl···H 2.69 Å
NCCO[SiH3] with chloroform (ClC(Cl)Cl): 6.1; N···H 2.17 Å
O=C1NC[C@@H]1F with hydrogen chloride (Cl): 8.2; O···H 1.79 Å
CC#CBr with acetonitrile (CC#N): 4.2; H···N 2.50 Å
O=C/C=N/O with formamide (NC=O): 11.9; H···O 1.69 Å
SCBr with furan (c1ccoc1): 4.9; H···O 2.51 Å

3
[Cl-] and [H][H], binding energy 2.6 kcal/mol
Cl 1.361 1.067 1.090
H -0.930 -0.730 -0.746
H -0.431 -0.336 -0.345

19
NCCO[SiH3] and ClC(Cl)Cl, binding energy 6.1 kcal/mol
N 1.098 -0.161 -0.569
C 0.107 0.136 0.462
C -1.042 1.003 -0.009
O -1.697 0.335 -1.078
Si -3.144 0.858 -1.645
H 0.623 -0.550 -1.374
H 1.537 0.696 -0.883
H -0.295 -0.808 0.828
H 0.606 0.625 1.300
H -0.668 1.972 -0.356
H -1.739 1.179 0.817
H -4.152 0.850 -0.565
H -3.035 2.239 -2.161
H -3.528 -0.063 -2.722
Cl 3.513 -0.155 2.307
C 3.017 -1.639 1.490
Cl 1.869 -2.535 2.483
Cl 4.416 -2.633 1.104
H 2.513 -1.348 0.572

12
O=C1NC[C@@H]1F and Cl, binding energy 8.2 kcal/mol
O -0.789 1.359 -1.053
C -0.124 0.577 -0.414
N -0.401 -0.600 0.199
C 0.930 -0.790 0.785
C 1.352 0.485 0.022
F 1.796 1.512 0.801
H -1.258 -1.128 0.245
H 0.958 -0.660 1.864
H 1.425 -1.709 0.485
H 2.048 0.329 -0.799
Cl -3.491 -0.073 -1.000
H -2.446 0.698 -1.134